Bond dissociation enthalpies (calculated, gas phase, 298.15 K, from a machine-learned potential, ±0.5 kcal/mol)

CC(=O)OCC(C)(C)Cl:

bond: radicals formed | bond dissociation enthalpy (kcal/mol)
C-H: [CH2]C(C)(Cl)COC(C)=O + [H] | 102.1
C-O: C[C]=O + CC(C)(Cl)C[O] | 98.7
C-H: [CH2]C(=O)OCC(C)(C)Cl + [H] | 98.5
C-H: CC(=O)O[CH]C(C)(C)Cl + [H] | 97.0
C-C: [CH3] + CC(C)(Cl)CO[C]=O | 94.5
C-O: CC([O])=O + [CH2]C(C)(C)Cl | 88.1
C-C: C[C](Cl)COC(C)=O + [CH3] | 87.7
C-C: [CH2]OC(C)=O + C[C](C)Cl | 86.4
C-Cl: C[C](C)COC(C)=O + [Cl] | 84.8

CC(=O)OCC(C)(C)F:

C-F: C[C](C)COC(C)=O + [F] | 115.5
C-H: [CH2]C(C)(F)COC(C)=O + [H] | 103.5
C-O: C[C]=O + CC(C)(F)C[O] | 98.9
C-H: [CH2]C(=O)OCC(C)(C)F + [H] | 98.5
C-H: CC(=O)O[CH]C(C)(C)F + [H] | 98.3
C-C: [CH3] + CC(C)(F)CO[C]=O | 94.7
C-C: C[C](F)COC(C)=O + [CH3] | 90.7
C-O: CC([O])=O + [CH2]C(C)(C)F | 89.3
C-C: [CH2]OC(C)=O + C[C](C)F | 88.9

CC(=O)OCC(C)(C)N(C)C:

C-H: [CH2]C(C)(COC(C)=O)N(C)C + [H] | 102.5
C-H: [CH2]C(=O)OCC(C)(C)N(C)C + [H] | 99.9
C-H: CC(=O)O[CH]C(C)(C)N(C)C + [H] | 98.7
C-O: C[C]=O + CN(C)C(C)(C)C[O] | 96.3
C-C: [CH3] + CN(C)C(C)(C)CO[C]=O | 93.6
C-H: [CH2]N(C)C(C)(C)COC(C)=O + [H] | 91.5
C-O: CC([O])=O + [CH2]C(C)(C)N(C)C | 89.2
C-C: [CH2]OC(C)=O + C[C](C)N(C)C | 80.4
C-C: C[C](COC(C)=O)N(C)C + [CH3] | 79.2
C-N: C[N]C(C)(C)COC(C)=O + [CH3] | 76.4
C-N: C[C](C)COC(C)=O + C[N]C | 75.0

CC(=O)OCC(C)(C)O:

O-H: CC(=O)OCC(C)(C)[O] + [H] | 108.2
C-H: [CH2]C(C)(O)COC(C)=O + [H] | 103.1
C-H: CC(=O)O[CH]C(C)(C)O + [H] | 99.8
C-O: C[C]=O + CC(C)(O)C[O] | 99.3
C-H: [CH2]C(=O)OCC(C)(C)O + [H] | 98.7
C-O: C[C](C)COC(C)=O + [OH] | 97.3
C-C: [CH3] + CC(C)(O)CO[C]=O | 94.5
C-O: CC([O])=O + [CH2]C(C)(C)O | 90.7
C-C: [CH2]OC(C)=O + C[C](C)O | 86.6
C-C: C[C](O)COC(C)=O + [CH3] | 83.3